## Conformers, calculated (gas phase, atoms numbered as in the SMILES, hydrogens last, machine-learned potential, ±0.4 kJ/mol)

### C=C[C@@H](S/C=C/Oc1ccccc1)C(C)(C)C

| conformer | shape | ΔE (kJ/mol) |
| --- | --- | --- |
| 1 | C1-C2-C3-S4 107°; C2-C3-S4-C5 -74°; C3-S4-C5-C6 106°; C5-C6-O7-C8 151°; C6-O7-C8-C9 151° | 0.0 |
| 2 | C1-C2-C3-S4 106°; C2-C3-S4-C5 -75°; C3-S4-C5-C6 104°; C5-C6-O7-C8 -156°; C6-O7-C8-C9 29° | 2.9 |
| 3 | C1-C2-C3-S4 107°; C2-C3-S4-C5 -72°; C3-S4-C5-C6 111°; C5-C6-O7-C8 8°; C6-O7-C8-C9 -105° | 3.1 |
| 4 | C1-C2-C3-S4 105°; C2-C3-S4-C5 32°; C3-S4-C5-C6 121°; C5-C6-O7-C8 149°; C6-O7-C8-C9 -29° | 8.9 |
| 5 | C1-C2-C3-S4 123°; C2-C3-S4-C5 -139°; C3-S4-C5-C6 -130°; C5-C6-O7-C8 -146°; C6-O7-C8-C9 -157° | 9.7 |

### C=C[C@@H](S/C=C\Oc1ccccc1)C(C)(C)C

| conformer | shape | ΔE (kJ/mol) |
| --- | --- | --- |
| 1 | C1-C2-C3-S4 119°; C2-C3-S4-C5 -60°; C3-S4-C5-C6 -44°; C5-C6-O7-C8 156°; C6-O7-C8-C9 156° | 0.0 |
| 2 | C1-C2-C3-S4 114°; C2-C3-S4-C5 -65°; C3-S4-C5-C6 -157°; C5-C6-O7-C8 150°; C6-O7-C8-C9 156° | 0.3 |
| 3 | C1-C2-C3-S4 115°; C2-C3-S4-C5 -65°; C3-S4-C5-C6 -161°; C5-C6-O7-C8 152°; C6-O7-C8-C9 156° | 0.3 |

### CC(=O)c1ncccc1C(C)C

| conformer | shape | ΔE (kJ/mol) |
| --- | --- | --- |
| 1 | C1-C2-C4-N5 -23°; C8-C9-C10-C11 37° | 0.0 |
| 2 | C1-C2-C4-N5 30°; C8-C9-C10-C11 -131° | 10.4 |

### C=C/C(CCN)=N/C

| conformer | shape | ΔE (kJ/mol) |
| --- | --- | --- |
| 1 | C1-C2-C3-C4 -1°; C2-C3-C4-C5 -84°; C3-C4-C5-N6 177°; C4-C5-N6-H16 -177° | 0.0 |
| 2 | C1-C2-C3-C4 0°; C2-C3-C4-C5 93°; C3-C4-C5-N6 -71°; C4-C5-N6-H16 65° | 1.0 |
| 3 | C1-C2-C3-C4 3°; C2-C3-C4-C5 95°; C3-C4-C5-N6 -65°; C4-C5-N6-H16 -60° | 3.4 |
| 4 | C1-C2-C3-C4 -162°; C2-C3-C4-C5 71°; C3-C4-C5-N6 61°; C4-C5-N6-H16 -66° | 5.6 |
| 5 | C1-C2-C3-C4 -168°; C2-C3-C4-C5 80°; C3-C4-C5-N6 -176°; C4-C5-N6-H16 -65° | 9.6 |

### CC(=O)N[C@@H]1CCC[C@@H]1C#N

| conformer | shape | ΔE (kJ/mol) |
| --- | --- | --- |
| 1 | C1-C2-N4-C5 -176°; C2-N4-C5-C6 -166° | 0.0 |
| 2 | C1-C2-N4-C5 -176°; C2-N4-C5-C6 -165° | 0.4 |
| 3 | C1-C2-N4-C5 -171°; C2-N4-C5-C6 -76° | 7.3 |
| 4 | C1-C2-N4-C5 -170°; C2-N4-C5-C6 -76° | 7.4 |
| 5 | C1-C2-N4-C5 174°; C2-N4-C5-C6 37° | 12.0 |

### CC(=O)N[C@@H]1CCC[C@H]1C#N

| conformer | shape | ΔE (kJ/mol) |
| --- | --- | --- |
| 1 | C1-C2-N4-C5 176°; C2-N4-C5-C6 58° | 0.0 |
| 2 | C1-C2-N4-C5 -180°; C2-N4-C5-C6 66° | 2.3 |
| 3 | C1-C2-N4-C5 175°; C2-N4-C5-C6 -174° | 4.5 |
| 4 | C1-C2-N4-C5 -171°; C2-N4-C5-C6 -73° | 7.4 |
| 5 | C1-C2-N4-C5 178°; C2-N4-C5-C6 -77° | 13.6 |